Computed reaction enthalpies from bond strengths (isolated molecules, 298.15 K, bond dissociation enthalpies in kcal/mol, from a machine-learned potential, ±0.6 kcal/mol):

COc1nonc1C + chlorine, ClCl → chloromethane, CCl + COc1nonc1Cl; broken C-C in COc1nonc1C 113.9, Cl-Cl in chlorine, ClCl 57.8; formed C-Cl in chloromethane, CCl 83.6, C-Cl in COc1nonc1Cl 99.0; ΔH 171.7 - 182.6 = -10.9 kcal/mol

CP(C)C(C(=O)O)C(=O)n1cnc(Br)n1 + hydrogen chloride, Cl → CP(CCl)C(C(=O)O)C(=O)n1cnc(Br)n1 + hydrogen, [H][H]; broken C-H in CP(C)C(C(=O)O)C(=O)n1cnc(Br)n1 97.9, Cl-H in hydrogen chloride, Cl 103.0; formed C-Cl in CP(CCl)C(C(=O)O)C(=O)n1cnc(Br)n1 78.0, H-H in hydrogen, [H][H] 104.1; ΔH 200.9 - 182.1 = 18.8 kcal/mol